Reaction enthalpies from bond strengths (calculated, isolated molecules, 298.15 K, bond dissociation enthalpies in kJ/mol, machine-learned potential, ±3 kJ/mol)

COC(CC#N)OC + C (methane) → CC#N (acetonitrile) + COC(C)OC: ΔH 0.8 kJ/mol
  broken: C-C in COC(CC#N)OC 505.1, C-H in C (methane) 438.0
  formed: C-C in CC#N (acetonitrile) 511.7, C-H in COC(C)OC 430.6

CSC(NC(=O)c1ccccc1)C(C)=O + C (methane) → CC(C)=O (acetone) + CSCNC(=O)c1ccccc1: ΔH 21.5 kJ/mol
  broken: C-C in CSC(NC(=O)c1ccccc1)C(C)=O 317.0, C-H in C (methane) 438.0
  formed: C-C in CC(C)=O (acetone) 352.2, C-H in CSCNC(=O)c1ccccc1 381.3

C#CCC(=O)Nc1cccc(CN)c1 + S (hydrogen sulfide) → C#CCS + NCc1cccc(NC=O)c1: ΔH 52.4 kJ/mol
  broken: C-C in C#CCC(=O)Nc1cccc(CN)c1 321.6, S-H in S (hydrogen sulfide) 380.5
  formed: C-S in C#CCS 257.2, C-H in NCc1cccc(NC=O)c1 392.5

CC1CNC(C(C)C)N(C(C)(C)C)C1 + F (hydrogen fluoride) → CF (fluoromethane) + CCC1NCC(C)CN1C(C)(C)C: ΔH 67.7 kJ/mol
  broken: C-C in CC1CNC(C(C)C)N(C(C)(C)C)C1 365.8, F-H in F (hydrogen fluoride) 570.3
  formed: C-F in CF (fluoromethane) 461.5, C-H in CCC1NCC(C)CN1C(C)(C)C 406.9